Geometry and vibrations (computed, isolated molecules, Å, at the energy minimum):

**C1C[C@H]2CCC[C@H](N[C@H]3CCN3)[C@H]2C1, C12H22N2**

36
C1C[C@H]2CCC[C@H](N[C@H]3CCN3)[C@H]2C1
C 1.8876 1.8501 -2.4589
C 2.5075 0.4567 -2.2305
C 1.8565 -0.0518 -0.9445
C 2.5020 0.5547 0.3005
C 1.6531 0.3229 1.5445
C 0.2644 0.9208 1.3548
C -0.4517 0.3173 0.1441
N -0.7459 -1.0957 0.3865
C -1.8449 -1.3371 1.2769
C -3.2997 -0.9302 0.9173
C -3.6871 -2.3193 1.4517
N -2.2783 -2.7414 1.2730
C 0.4066 0.4234 -1.1141
C 0.5431 1.8411 -1.6934
H 1.7502 2.0537 -3.5194
H 2.5412 2.6306 -2.0717
H 2.2454 -0.2068 -3.0567
H 3.5956 0.4867 -2.1670
H 1.8992 -1.1396 -0.8660
H 3.5006 0.1312 0.4279
H 2.6369 1.6321 0.1570
H 2.1330 0.7674 2.4178
H 1.5597 -0.7486 1.7300
H 0.3487 2.0013 1.2120
H -0.3423 0.7788 2.2501
H -1.3816 0.8843 -0.0268
H -0.9594 -1.5631 -0.4872
H -1.5850 -0.9684 2.2745
H -3.7256 -0.0611 1.4099
H -3.4298 -0.8544 -0.1611
H -4.0038 -2.2757 2.4966
H -4.4047 -2.9045 0.8811
H -1.8878 -3.3181 2.0060
H -0.0562 -0.2044 -1.8848
H -0.3015 2.0852 -2.3364
H 0.5542 2.5820 -0.8939

Vibrational wavenumbers, cm⁻¹: 28, 53, 75, 105, 147, 160, 198, 220, 297, 304, 322, 376, 427, 458, 485, 563, 614, 636, 662, 713, 780, 786, 798, 809, 834, 848, 872, 890, 908, 924, 946, 953, 968, 982, 1018, 1020, 1040, 1045, 1055, 1071, 1075, 1089, 1103, 1114, 1140, 1161, 1177, 1181, 1210, 1220, 1226, 1233, 1251, 1261, 1272, 1284, 1299, 1299, 1318, 1331, 1334, 1345, 1349, 1353, 1369, 1376, 1384, 1395, 1403, 1407, 1414, 1485, 1488, 1491, 1493, 1495, 1499, 1508, 1524, 1534, 2922, 2994, 3008, 3012, 3027, 3035, 3038, 3040, 3054, 3055, 3066, 3071, 3074, 3078, 3084, 3089, 3094, 3100, 3114, 3144, 3505, 3534
Zero-point energy: 876 kJ/mol
Entropy at 298.15 K (vibrations below 60 cm^-1 counted as 60): 471.0 J/(mol K)
Rotational constants (GHz): 1.490, 0.366, 0.342

**C1C[C@H]2CCC[C@H](N[C@H]3CCN3)[C@@H]2C1, C12H22N2**

36
C1C[C@H]2CCC[C@H](N[C@H]3CCN3)[C@@H]2C1
C -0.0668 1.2962 -3.3130
C -0.8182 -0.0567 -3.2245
C -0.6998 -0.4758 -1.7614
C -0.8483 -1.9504 -1.4384
C -0.5297 -2.1873 0.0376
C 0.8512 -1.6528 0.4155
C 1.0314 -0.1676 0.0808
N 0.1808 0.6526 0.9449
C 0.5360 0.6141 2.3403
C 0.0500 1.7968 3.1880
C -0.4968 0.7438 4.1693
N -0.2504 -0.3468 3.1788
C 0.6875 0.0415 -1.3880
C 0.6843 1.4532 -1.9692
H -0.7541 2.1247 -3.4754
H 0.6319 1.2966 -4.1484
H -1.8513 0.0163 -3.5617
H -0.3247 -0.8037 -3.8508
H -1.4295 0.0865 -1.1676
H -0.1544 -2.5246 -2.0627
H -1.8553 -2.3020 -1.6732
H -1.2880 -1.6903 0.6460
H -0.5812 -3.2513 0.2727
H 1.6157 -2.2104 -0.1334
H 1.0353 -1.8162 1.4786
H 2.0904 0.0889 0.2405
H 0.1978 1.6142 0.6326
H 1.6036 0.4017 2.4781
H 0.7979 2.4995 3.5487
H -0.7499 2.3338 2.6782
H -1.5326 0.8540 4.4826
H 0.1257 0.6070 5.0517
H -1.1090 -0.5312 2.6712
H 1.4138 -0.5520 -1.9600
H 1.6839 1.8700 -2.0898
H 0.1231 2.1277 -1.3187

Vibrational wavenumbers, cm⁻¹: 52, 59, 65, 78, 96, 155, 175, 239, 244, 326, 333, 363, 416, 451, 477, 535, 560, 618, 648, 710, 751, 768, 798, 831, 846, 851, 877, 896, 906, 916, 924, 935, 962, 974, 986, 1021, 1023, 1042, 1052, 1075, 1100, 1110, 1127, 1139, 1152, 1159, 1181, 1204, 1211, 1230, 1240, 1245, 1263, 1268, 1285, 1288, 1295, 1311, 1323, 1325, 1329, 1334, 1346, 1350, 1370, 1377, 1387, 1398, 1407, 1412, 1431, 1479, 1484, 1487, 1489, 1492, 1499, 1501, 1520, 1523, 2933, 2980, 2982, 3002, 3015, 3027, 3036, 3037, 3040, 3058, 3063, 3064, 3064, 3082, 3085, 3088, 3093, 3111, 3113, 3129, 3503, 3536
Zero-point energy: 874 kJ/mol
Entropy at 298.15 K (vibrations below 60 cm^-1 counted as 60): 480.6 J/(mol K)
Rotational constants (GHz): 1.273, 0.422, 0.358